# Conformers of C#C[C@@H]1COCC[C@@H](Cc2nnno2)[C@@H](C)[C@H]1NN, computed (gas phase, atoms numbered as in the SMILES, hydrogens last, ±0.4 kJ/mol)

{"conformer": "1", "shape": "C7-C8-C9-C10 -68°; C8-C9-C10-N11 -11°; C15-C17-N18-N19 -73°; C17-N18-N19-H37 -84°", "energy_above_the_lowest_kj_per_mol": 0.00}
{"conformer": "2", "shape": "C7-C8-C9-C10 -64°; C8-C9-C10-N11 115°; C15-C17-N18-N19 -78°; C17-N18-N19-H37 88°", "energy_above_the_lowest_kj_per_mol": 4.03}
{"conformer": "3", "shape": "C7-C8-C9-C10 -58°; C8-C9-C10-N11 119°; C15-C17-N18-N19 90°; C17-N18-N19-H37 -155°", "energy_above_the_lowest_kj_per_mol": 7.17}
{"conformer": "4", "shape": "C7-C8-C9-C10 -65°; C8-C9-C10-N11 118°; C15-C17-N18-N19 -162°; C17-N18-N19-H37 28°", "energy_above_the_lowest_kj_per_mol": 11.95}
{"conformer": "5", "shape": "C7-C8-C9-C10 -70°; C8-C9-C10-N11 -16°; C15-C17-N18-N19 95°; C17-N18-N19-H37 86°", "energy_above_the_lowest_kj_per_mol": 13.35}